Isomers (computed, gas phase, 298.15 K)

C13H12O3 (±0.7 kcal/mol):

isomer: relative enthalpy (kcal/mol)
CC#CC(=O)CC(=O)c1ccc(OC)cc1: 40.4
C=C/C=C(\C(=O)O)C(=O)Cc1ccccc1: 0.0

C12H16O2 (±0.2 kcal/mol):

CCCO/C=C\c1ccc(OC)cc1: 0.0
CCCO/C=C/c1ccc(OC)cc1: 0.0